# Bond dissociation enthalpy by substituent, calculated (isolated molecules, 298.15 K, machine-learned potential, ±0.018 eV)

| substituent | molecule | product | bond dissociation enthalpy (eV) |
| --- | --- | --- | --- |
| H | CSCN(C)C | CS[CH]N(C)C + [H] | 3.880 |
| methoxycarbonyl | COC(=O)CSCN(C)C | COC(=O)CS[CH]N(C)C + [H] | 3.880 |
| 2-furyl | CN(C)CSCc1ccco1 | CN(C)[CH]SCc1ccco1 + [H] | 3.878 |
| acetyl | CC(=O)CSCN(C)C | CC(=O)CS[CH]N(C)C + [H] | 3.864 |
| 4-nitrophenyl | CN(C)CSCc1ccc([N+](=O)[O-])cc1 | CN(C)[CH]SCc1ccc([N+](=O)[O-])cc1 + [H] | 3.838 |

| substituent | molecule | product | bond dissociation enthalpy (eV) |
| --- | --- | --- | --- |
| bromo | CC(N)CBr | [CH3] + N[CH]CBr | 3.383 |
| vinyl | C=CCC(C)N | C=CC[CH]N + [CH3] | 3.587 |
| methoxy | COCC(C)N | COC[CH]N + [CH3] | 3.624 |
| acetyl | CC(=O)CC(C)N | CC(=O)C[CH]N + [CH3] | 3.613 |
| methoxycarbonyl | COC(=O)CC(C)N | COC(=O)C[CH]N + [CH3] | 3.620 |

| substituent | molecule | product | bond dissociation enthalpy (eV) |
| --- | --- | --- | --- |
| carboxy | CCCSC(=O)CC(=O)O | [CH2]CC + O=C(O)CC(=O)[S] | 3.471 |
| fluoro | CCCSC(=O)CF | [CH2]CC + O=C([S])CF | 3.407 |
| H | CCCSC(C)=O | [CH2]CC + CC(=O)[S] | 3.386 |
| mercapto | CCCSC(=O)CS | [CH2]CC + O=C([S])CS | 3.264 |
| ethynyl | C#CCC(=O)SCCC | C#CCC(=O)[S] + [CH2]CC | 3.315 |